Calculated bond strengths of OC(Cl)CCCl (gas phase, 298.15 K, ±0.4 kcal/mol):

bond	radicals formed	bond dissociation enthalpy (kcal/mol)
C-O	[OH] (hydroxyl radical) + Cl[CH]CCCl	96.7
C-Cl	O[CH]CCCl + [Cl] (chlorine atom)	83.9
C-C	O[CH]Cl + [CH2]CCl	88.2
C-C	[CH2]C(O)Cl + [CH2]Cl	89.3
C-Cl	[CH2]CC(O)Cl + [Cl] (chlorine atom)	85.1
O-H	[O]C(Cl)CCCl + [H] (hydrogen atom)	106.1
C-H	O[C](Cl)CCCl + [H] (hydrogen atom)	95.5
C-H	OC(Cl)[CH]CCl + [H] (hydrogen atom)	99.9
C-H	OC(Cl)C[CH]Cl + [H] (hydrogen atom)	98.1